## Computed proton affinities (gas phase, 298.15 K, ±0.6 kcal/mol)

### CC(=O)NC(=O)CC(=O)Cc1ccccc1

ion formed: atom, proton affinity (kcal/mol)
CC(=[OH+])NC(=O)CC(=O)Cc1ccccc1: O, 216.5
CC(=O)NC(=[OH+])CC(=O)Cc1ccccc1: O, 216.2
CC(=O)NC(=O)CC(=[OH+])Cc1ccccc1: O, 214.0

### CC(=O)OC(=O)CC(=O)CC#N

CC(=O)OC(=[OH+])CC(=O)CC#N: O, 197.3
CC(=[OH+])OC(=O)CC(=O)CC#N: O, 196.5
CC(=O)OC(=O)CC(=O)CC#[NH+]: N, 189.1